# Calculated isomers (isolated molecules, 298.15 K, ±0.9 kJ/mol)

## C7H11BrO

| isomer | enthalpy above the lowest of these (kJ/mol) |
| --- | --- |
| C=C(C)C[C@H](Br)[C@@H]1CO1 | 4 |
| C=C(C)C[C@H](Br)[C@H]1CO1 | 0 |

## C12H14O3

| isomer | enthalpy above the lowest of these (kJ/mol) |
| --- | --- |
| COc1ccc(/C=C\C(=O)CCO)cc1 | 21 |
| COc1ccc(/C=C/C(=O)CCO)cc1 | 0 |